# Bond lengths and angles, computed (isolated molecules, atoms numbered as in the SMILES, hydrogens last)

## O=C1CC[C@H](Cc2ccccc2)C[C@H]1S

bond	length (Å)
O1=C2	1.212
C2-C3	1.509
C3-C4	1.530
C4-C5	1.525
C5-C6	1.531
C6-C7	1.504
C7:C8	1.393
C8:C9	1.392
C9:C10	1.389
C10:C11	1.392
C11:C12	1.389
C5-C13	1.526
C13-C14	1.529
C14-S15	1.827
C14-C2	1.519
C12:C7	1.396
C3-H16	1.093
C3-H17	1.088
C4-H18	1.090
C4-H19	1.095
C5-H20	1.095
C6-H21	1.094
C6-H22	1.093
C8-H23	1.083
C9-H24	1.081
C10-H25	1.081
C11-H26	1.081
C12-H27	1.083
C13-H28	1.095
C13-H29	1.092
C14-H30	1.087
S15-H31	1.338

angle	value (degrees)
O1-C2-C3	123.1
O1-C2-C14	120.6
C3-C2-C14	116.3
C2-C3-C4	111.4
C3-C4-C5	111.5
C4-C5-C6	112.0
C4-C5-C13	109.6
C6-C5-C13	110.1
C5-C6-C7	113.1
C6-C7-C8	121.4
C6-C7-C12	120.1
C8-C7-C12	118.5
C7-C8-C9	120.9
C8-C9-C10	120.1

## O=C1CC[C@H](Cc2ccccc2)C[C@H]1[N+](=O)[O-]

bond	length (Å)
O1=C2	1.207
C2-C3	1.505
C3-C4	1.534
C4-C5	1.527
C5-C6	1.532
C6-C7	1.504
C7:C8	1.393
C8:C9	1.392
C9:C10	1.390
C10:C11	1.392
C11:C12	1.389
C5-C13	1.527
C13-C14	1.520
C14-N15	1.512
N15=O16	1.221
N15-O17	1.218
C14-C2	1.528
C12:C7	1.396
C3-H18	1.092
C3-H19	1.087
C4-H20	1.095
C4-H21	1.090
C5-H22	1.096
C6-H23	1.092
C6-H24	1.093
C8-H25	1.083
C9-H26	1.081
C10-H27	1.081
C11-H28	1.081
C12-H29	1.083
C13-H30	1.089
C13-H31	1.094
C14-H32	1.088

angle	value (degrees)
O1-C2-C3	124.4
O1-C2-C14	120.1
C3-C2-C14	115.2
C2-C3-C4	110.0
C3-C4-C5	111.7
C4-C5-C6	112.1
C4-C5-C13	110.1
C6-C5-C13	110.0
C5-C6-C7	112.9
C6-C7-C8	121.3
C6-C7-C12	120.1
C8-C7-C12	118.6
C7-C8-C9	120.8
C8-C9-C10	120.1

## O=C1CCC(Cl)CC1

bond	length (Å)
O1=C2	1.211
C2-C3	1.511
C3-C4	1.530
C4-C5	1.519
C5-Cl6	1.804
C5-C7	1.519
C7-C8	1.530
C8-C2	1.511
C3-H9	1.093
C3-H10	1.087
C4-H11	1.094
C4-H12	1.089
C5-H13	1.087
C7-H14	1.089
C7-H15	1.094
C8-H16	1.087
C8-H17	1.093

angle	value (degrees)
O1-C2-C3	122.5
O1-C2-C8	122.5
C3-C2-C8	115.0
C2-C3-C4	111.0
C3-C4-C5	112.4
C4-C5-Cl6	109.9
C4-C5-C7	111.6
Cl6-C5-C7	109.9
C5-C7-C8	112.4
C7-C8-C2	111.1

## O=C1CC[C@H](Cl)C[C@H]1Cc1ccccc1

bond	length (Å)
O1=C2	1.212
C2-C3	1.511
C3-C4	1.530
C4-C5	1.519
C5-Cl6	1.804
C5-C7	1.519
C7-C8	1.534
C8-C9	1.527
C9-C10	1.504
C10:C11	1.396
C11:C12	1.389
C12:C13	1.392
C13:C14	1.389
C14:C15	1.392
C8-C2	1.518
C15:C10	1.393
C3-H16	1.092
C3-H17	1.087
C4-H18	1.094
C4-H19	1.089
C5-H20	1.087
C7-H21	1.096
C7-H22	1.089
C8-H23	1.096
C9-H24	1.090
C9-H25	1.091
C11-H26	1.083
C12-H27	1.081
C13-H28	1.081
C14-H29	1.081
C15-H30	1.083

angle	value (degrees)
O1-C2-C3	122.4
O1-C2-C8	122.6
C3-C2-C8	115.0
C2-C3-C4	110.6
C3-C4-C5	112.0
C4-C5-Cl6	109.9
C4-C5-C7	111.8
Cl6-C5-C7	109.8
C5-C7-C8	113.1
C7-C8-C9	112.5
C7-C8-C2	109.2
C9-C8-C2	111.8
C8-C9-C10	112.3
C9-C10-C11	120.3

## O=C1CC[C@H](Cl)C[C@H]1F

bond	length (Å)
O1=C2	1.208
C2-C3	1.505
C3-C4	1.537
C4-C5	1.519
C5-Cl6	1.790
C5-C7	1.522
C7-C8	1.518
C8-F9	1.395
C8-C2	1.523
C3-H10	1.087
C3-H11	1.092
C4-H12	1.092
C4-H13	1.088
C5-H14	1.088
C7-H15	1.089
C7-H16	1.092
C8-H17	1.087

angle	value (degrees)
O1-C2-C3	124.5
O1-C2-C8	121.3
C3-C2-C8	114.0
C2-C3-C4	108.6
C3-C4-C5	110.5
C4-C5-Cl6	109.8
C4-C5-C7	112.0
Cl6-C5-C7	109.2
C5-C7-C8	110.1
C7-C8-F9	108.5
C7-C8-C2	109.8
F9-C8-C2	107.8

## O=C1CC[C@H](Cl)C[C@@H]1S

bond	length (Å)
O1=C2	1.208
C2-C3	1.511
C3-C4	1.533
C4-C5	1.517
C5-Cl6	1.790
C5-C7	1.519
C7-C8	1.537
C8-S9	1.808
C8-C2	1.524
C3-H10	1.087
C3-H11	1.094
C4-H12	1.089
C4-H13	1.092
C5-H14	1.090
C7-H15	1.089
C7-H16	1.092
C8-H17	1.094
S9-H18	1.340

angle	value (degrees)
O1-C2-C3	122.5
O1-C2-C8	123.8
C3-C2-C8	113.7
C2-C3-C4	111.1
C3-C4-C5	110.2
C4-C5-Cl6	109.8
C4-C5-C7	111.5
Cl6-C5-C7	109.5
C5-C7-C8	110.5
C7-C8-S9	111.5
C7-C8-C2	109.0
S9-C8-C2	113.3